Computed conformers (isolated molecules, atoms numbered as in the SMILES, hydrogens last, machine-learned potential, ±0.004 eV)

**C#CC/N=C/C=C/c1ccc(N)cc1**

| conformer | shape | ΔE (eV) |
| --- | --- | --- |
| 1 | C2-C3-N4-C5 -118°; N4-C5-C6-C7 180°; C6-C7-C8-C9 179°; C10-C11-N12-H23 -158° | 0.000 |
| 2 | C2-C3-N4-C5 -118°; N4-C5-C6-C7 -1°; C6-C7-C8-C9 -179°; C10-C11-N12-H23 -157° | 0.114 |
| 3 | C2-C3-N4-C5 -119°; N4-C5-C6-C7 -7°; C6-C7-C8-C9 172°; C10-C11-N12-H23 -157° | 0.116 |

**C#CC/N=C/C=C\c1ccc(N)cc1**

| conformer | shape | ΔE (eV) |
| --- | --- | --- |
| 1 | C2-C3-N4-C5 119°; N4-C5-C6-C7 175°; C6-C7-C8-C9 -39°; C10-C11-N12-H23 -157° | 0.000 |
| 2 | C2-C3-N4-C5 -117°; N4-C5-C6-C7 -173°; C6-C7-C8-C9 -144°; C10-C11-N12-H23 158° | 0.002 |
| 3 | C2-C3-N4-C5 120°; N4-C5-C6-C7 -173°; C6-C7-C8-C9 -143°; C10-C11-N12-H23 -26° | 0.006 |

**C#CC/N=C\C=C\c1ccc(N)cc1**

| conformer | shape | ΔE (eV) |
| --- | --- | --- |
| 1 | C2-C3-N4-C5 -71°; N4-C5-C6-C7 -178°; C6-C7-C8-C9 -176°; C10-C11-N12-H23 25° | 0.000 |
| 2 | C2-C3-N4-C5 178°; N4-C5-C6-C7 -179°; C6-C7-C8-C9 -178°; C10-C11-N12-H23 158° | 0.049 |
| 3 | C2-C3-N4-C5 -98°; N4-C5-C6-C7 39°; C6-C7-C8-C9 3°; C10-C11-N12-H23 26° | 0.146 |
| 4 | C2-C3-N4-C5 -149°; N4-C5-C6-C7 -38°; C6-C7-C8-C9 172°; C10-C11-N12-H23 -158° | 0.210 |

**CC(C)(C)N1C[C@H](CNc2cc(Cl)c(O)cn2)C[C@H]2NCC[C@H]21**

| conformer | shape | ΔE (eV) |
| --- | --- | --- |
| 1 | C1-C2-N5-C6 -175°; C6-C7-C8-N9 -176°; C7-C8-N9-C10 -59°; C8-N9-C10-C11 -29°; C12-C14-O15-H40 -1°; C2 on N5 equatorial; C8 on C7 axial; N20 on C19 equatorial; C22 on C23 axial | 0.000 |
| 2 | C1-C2-N5-C6 -52°; C6-C7-C8-N9 -57°; C7-C8-N9-C10 -128°; C8-N9-C10-C11 -26°; C12-C14-O15-H40 0°; C2 on N5 equatorial; C8 on C7 axial; N20 on C19 equatorial; C22 on C23 axial; hydrogen bond N9-H···N5 2.03 Å | 0.007 |
| 3 | C1-C2-N5-C6 67°; C6-C7-C8-N9 63°; C7-C8-N9-C10 -173°; C8-N9-C10-C11 -24°; C12-C14-O15-H40 1°; C2 on N5 equatorial; C8 on C7 axial; N20 on C19 equatorial; C22 on C23 axial | 0.010 |
| 4 | C1-C2-N5-C6 -173°; C6-C7-C8-N9 176°; C7-C8-N9-C10 -85°; C8-N9-C10-C11 -168°; C12-C14-O15-H40 0°; C2 on N5 equatorial; C8 on C7 axial; N20 on C19 equatorial; C22 on C23 axial | 0.018 |
| 5 | C1-C2-N5-C6 -71°; C6-C7-C8-N9 57°; C7-C8-N9-C10 -82°; C8-N9-C10-C11 -39°; C12-C14-O15-H40 -1° | 0.109 |